Calculated heats of reaction (isolated molecules, 298.15 K, ±0.5 to 1.1 kcal/mol)

{"reaction": "COC(=O)C(O)Br + C (methane) = CC(O)Br + COC=O (methyl formate)", "type": "exchange of groups with methane", "delta_h_kcal_per_mol": 5.2}
{"reaction": "COC(=O)C(O)Br = COC(=O)C(=O)Br + [H][H] (hydrogen)", "type": "loss of hydrogen from the alcohol", "delta_h_kcal_per_mol": 21.2}
{"reaction": "COC(=O)C(O)Br + ClCl (chlorine) = O=C(OCCl)C(O)Br + Cl (hydrogen chloride)", "type": "chlorination of a saturated carbon", "delta_h_kcal_per_mol": -27.0}
{"reaction": "COC(=O)C(O)Br + N (ammonia) = COC(=O)C(N)O + Br (hydrogen bromide)", "type": "exchange of bromine for amino", "delta_h_kcal_per_mol": 0.1}
{"reaction": "CC(C)(C)C(CCc1csnn1)c1cncnc1 + C (methane) = CC(C)C (isobutane) + CC(CCc1csnn1)c1cncnc1", "type": "exchange of groups with methane", "delta_h_kcal_per_mol": 3.3}
{"reaction": "CC(C)(C)C(CCc1csnn1)c1cncnc1 + ClCl (chlorine) = CC(C)(C)C(Cl)(CCc1csnn1)c1cncnc1 + Cl (hydrogen chloride)", "type": "chlorination of a saturated carbon", "delta_h_kcal_per_mol": -27.1}
{"reaction": "CC(C)(C)C(CCc1csnn1)c1cncnc1 + O[N+](=O)[O-] (nitric acid) = CC(C)(C)C(CCc1csnn1)c1cncnc1[N+](=O)[O-] + O (water)", "type": "nitration of the aromatic ring with nitric acid", "delta_h_kcal_per_mol": -26.9}
{"reaction": "CC(C)(C)C(CCc1csnn1)c1cncnc1 + ClCl (chlorine) = CC(C)(C)C(CCc1nnsc1Cl)c1cncnc1 + Cl (hydrogen chloride)", "type": "chlorination of the aromatic ring", "delta_h_kcal_per_mol": -24.1}